Conformers, computed (isolated molecules, atoms numbered as in the SMILES, hydrogens last, ±0.004 eV)

CC(=O)N/N=C\C=C/Cl:

conformer: shape | ΔE (eV)
1: C1-C2-N4-N5 0°; C2-N4-N5-C6 180°; N5-C6-C7-C8 -179° | 0.000
2: C1-C2-N4-N5 2°; C2-N4-N5-C6 179°; N5-C6-C7-C8 59° | 0.088
3: C1-C2-N4-N5 174°; C2-N4-N5-C6 179°; N5-C6-C7-C8 173° | 0.220
4: C1-C2-N4-N5 177°; C2-N4-N5-C6 -179°; N5-C6-C7-C8 -59° | 0.271

CC(=O)N/N=C/C=C/F:

1: C1-C2-N4-N5 0°; C2-N4-N5-C6 180°; N5-C6-C7-C8 180° | 0.000
2: C1-C2-N4-N5 -178°; C2-N4-N5-C6 -3°; N5-C6-C7-C8 180° | 0.054
3: C1-C2-N4-N5 1°; C2-N4-N5-C6 179°; N5-C6-C7-C8 -1° | 0.111
4: C1-C2-N4-N5 -177°; C2-N4-N5-C6 -4°; N5-C6-C7-C8 -18° | 0.184
5: C1-C2-N4-N5 -178°; C2-N4-N5-C6 179°; N5-C6-C7-C8 180° | 0.190

CC(=O)N/N=C/C=C\F:

1: C1-C2-N4-N5 0°; C2-N4-N5-C6 -180°; N5-C6-C7-C8 -180° | 0.000
2: C1-C2-N4-N5 178°; C2-N4-N5-C6 3°; N5-C6-C7-C8 -179° | 0.099
3: C1-C2-N4-N5 0°; C2-N4-N5-C6 -180°; N5-C6-C7-C8 0° | 0.168
4: C1-C2-N4-N5 -178°; C2-N4-N5-C6 179°; N5-C6-C7-C8 180° | 0.182

CC(=O)N/N=C\C=C/F:

1: C1-C2-N4-N5 -1°; C2-N4-N5-C6 -179°; N5-C6-C7-C8 180° | 0.000
2: C1-C2-N4-N5 2°; C2-N4-N5-C6 178°; N5-C6-C7-C8 49° | 0.081
3: C1-C2-N4-N5 158°; C2-N4-N5-C6 65°; N5-C6-C7-C8 180° | 0.133